Isomers, computed (gas phase, 298.15 K)

C5H12BO3P (±0.009 eV)

{"isomer": "CP(C)/C=C/OCB(O)O", "relative_enthalpy_ev": 0.000}
{"isomer": "CP(C)/C=C\\OCB(O)O", "relative_enthalpy_ev": 0.086}

C7H9BN2O2 (±0.02 eV)

{"isomer": "OB(O)[C@H]1CCc2cncnc21", "relative_enthalpy_ev": 0.000}
{"isomer": "C=CCc1ccnc(B(O)O)n1", "relative_enthalpy_ev": 0.707}
{"isomer": "OB(O)C/N=C/c1ccncc1", "relative_enthalpy_ev": 0.733}

C12H21N3O4S2 (±0.04 eV)

{"isomer": "CC(C)c1[nH]cc(S(N)(=O)=O)c1NS(=O)(=O)C1CCCC1", "relative_enthalpy_ev": 0.000}
{"isomer": "CC(C)(C[N+](=O)[O-])[C@]12CNCC[C@@]1(S)[C@@](N)(C(=O)O)CS2", "relative_enthalpy_ev": 2.745}

C11H11N7O2 (±0.013 eV)

{"isomer": "Nc1nn(C#Cc2cncnc2CCO)nc1/C=N/O", "relative_enthalpy_ev": 0.000}
{"isomer": "Nc1nn(C#Cc2cncnc2CCO)nc1/C=N\\O", "relative_enthalpy_ev": 0.113}